Calculated positions (Å), relaxed molecules. Atoms in no particular order

{"atoms": ["H", "O", "H", "C", "C", "H", "H", "H", "H", "H", "N", "C", "H", "H", "B", "O", "O", "H"],
 "positions": [[2.991, 2.83, 0.757], [0.965, 1.971, 1.671], [-0.187, -1.767, -1.526], [-0.121, -0.368, 0.103], [-0.89, -1.211, -0.898], [1.552, 0.138, -1.14], [0.475, -1.04, 0.737], [-1.368, -2.867, 0.219], [-1.768, -0.316, 1.09], [0.202, 1.246, -1.253], [-1.835, -2.057, -0.167], [0.793, 0.652, -0.547], [-2.566, -2.399, -0.775], [0.113, 1.531, 1.789], [1.493, 1.65, 0.462], [-1.06, 0.322, 0.926], [2.676, 2.22, 0.088], [-1.461, -0.539, -1.539]]}

Bonds of each atom but hydrogen, with their lengths:
O2: H14 0.966, B15 1.358
C4: C5 1.518, H7 1.099, C12 1.516, O16 1.427
C5: H3 1.094, C4 1.518, N11 1.464, H18 1.090
N11: C5 1.464, H8 1.012, H13 1.010
C12: C4 1.516, H6 1.092, H10 1.096, B15 1.582
B15: O2 1.358, C12 1.582, O17 1.365
O16: C4 1.427, H9 0.967
O17: H1 0.959, B15 1.365

C4 [C@H]: H7, O16, C12 anticlockwise seen from C5

SMILES: NC[C@H](O)CB(O)O

Atoms in the order of the SMILES: N11, C5, C4, O16, C12, B15, O17, O2

---

{"atoms": ["H", "O", "H", "H", "C", "C", "H", "O", "O", "H", "C", "H", "C", "C", "C", "C", "H", "H"],
 "positions": [[-0.895, 1.34, -0.711], [0.747, 1.525, 0.495], [-2.921, -1.265, 1.771], [-1.678, -1.084, 2.998], [3.205, -1.515, -3.147], [-2.401, -0.54, 2.393], [3.739, -2.115, -3.842], [-0.854, -0.172, 0.662], [-1.782, 1.646, 1.598], [0.207, 2.15, 0.99], [1.899, -0.018, -1.422], [-3.1, -0.014, 3.032], [-0.134, 0.734, -0.213], [-1.674, 0.443, 1.531], [2.591, -0.835, -2.36], [0.589, -0.133, -1.185], [2.473, 0.722, -0.881], [-0.012, -0.867, -1.705]]}

Bonds of each atom but hydrogen, with their lengths:
O2: H10 0.963, C13 1.380
C5: H7 1.062, C15 1.208
C6: H3 1.088, H4 1.088, H12 1.083, C14 1.496
O8: C13 1.451, C14 1.344
O9: C14 1.210
C11: C15 1.423, C16 1.336, H17 1.082
C13: H1 1.093, O2 1.380, O8 1.451, C16 1.490
C14: C6 1.496, O8 1.344, O9 1.210
C15: C5 1.208, C11 1.423
C16: C11 1.336, C13 1.490, H18 1.082

Double bonds: O9=C14, C11=C16
Triple bond: C5#C15

C13 [C@H]: H1, O2, O8 anticlockwise seen from C16
C11=C16 E: C15 and C13 on opposite sides

SMILES: C#C/C=C/[C@H](O)OC(C)=O

Atoms in the order of the SMILES: C5, C15, C11, C16, C13, O2, O8, C14, C6, O9

---

{"atoms": ["H", "C", "H", "H", "H", "H", "H", "C", "C", "H", "C", "S", "H", "N", "H", "H", "H", "H", "H", "C", "Si"],
 "positions": [[-3.008, -0.033, -0.329], [1.346, 0.309, 1.572], [-0.284, -2.537, 1.28], [-3.226, 2.323, 0.546], [2.623, -0.656, -1.288], [1.18, -0.71, -2.298], [1.728, 0.823, -1.617], [-1.199, 1.7, -0.513], [-1.134, 0.212, -0.202], [0.715, 0.217, 2.458], [0.363, -2.372, 0.419], [-2.851, 2.404, -0.735], [1.325, -2.849, 0.61], [-2.149, -0.561, -0.135], [-0.678, 1.89, -1.454], [1.503, 1.37, 1.378], [-0.103, -2.858, -0.437], [2.317, -0.129, 1.809], [-0.664, 2.261, 0.252], [1.621, -0.244, -1.416], [0.577, -0.556, 0.103]]}

Bonds of each atom but hydrogen, with their lengths:
C2: H10 1.092, H16 1.090, H18 1.091, Si21 1.870
C8: C9 1.522, S12 1.809, H15 1.092, H19 1.089
C9: C8 1.522, N14 1.278, Si21 1.900
C11: H3 1.090, H13 1.091, H17 1.089, Si21 1.856
S12: H4 1.337, C8 1.809
N14: H1 1.027, C9 1.278
C20: H5 1.091, H6 1.091, H7 1.091, Si21 1.869
Si21: C2 1.870, C9 1.900, C11 1.856, C20 1.869

Double bond: C9=N14

SMILES: C[Si](C)(C)C(=N)CS

Atoms in the order of the SMILES: C20, Si21, C11, C2, C9, N14, C8, S12

---

{"atoms": ["C", "H", "H", "C", "C", "C", "C", "H", "H", "H", "H", "H", "C", "H", "C", "H", "H", "C", "H", "C", "H", "H", "C", "C", "C", "C", "C", "H", "H", "C", "H", "C"],
 "positions": [[0.271, 0.899, -2.906], [-0.314, 0.22, 4.079], [-4.335, 0.19, 2.61], [-1.021, 0.001, 3.289], [1.163, -0.164, -0.444], [1.362, -0.856, -1.64], [-0.178, 1.48, -4.216], [-3.541, -0.827, 0.496], [1.856, -1.818, -1.627], [1.068, -0.898, -3.761], [3.31, -1.897, 0.174], [1.382, -1.137, 2.859], [-3.284, -0.017, 2.468], [-2.708, 0.701, 4.409], [0.887, -0.816, 1.948], [3.392, -1.437, 1.875], [-0.412, 2.559, -1.729], [0.915, -0.335, -2.848], [0.361, 1.63, 0.414], [-0.553, -0.544, 2.089], [3.732, -0.251, 0.601], [0.575, 2.16, -4.615], [1.65, -0.707, 0.847], [-2.371, 0.271, 3.476], [-1.485, -0.847, 1.091], [0.083, 1.597, -1.711], [3.102, -1.095, 0.884], [-0.343, 0.698, -4.955], [-1.149, -1.296, 0.166], [-2.835, -0.584, 1.278], [-1.103, 2.043, -4.1], [0.522, 1.077, -0.501]]}

Bonds of each atom but hydrogen, with their lengths:
C1: C7 1.502, C18 1.393, C26 1.397
C4: H2 1.083, C20 1.399, C24 1.389
C5: C6 1.396, C23 1.483, C32 1.398
C6: C5 1.396, H9 1.082, C18 1.389
C7: C1 1.502, H22 1.090, H28 1.089, H31 1.089
C13: H3 1.081, C24 1.390, C30 1.393
C15: H12 1.085, C20 1.472, C23 1.344
C18: C1 1.393, C6 1.389, H10 1.083
C20: C4 1.399, C15 1.472, C25 1.399
C23: C5 1.483, C15 1.344, C27 1.503
C24: C4 1.389, C13 1.390, H14 1.081
C25: C20 1.399, H29 1.082, C30 1.388
C26: C1 1.397, H17 1.082, C32 1.388
C27: H11 1.091, H16 1.088, H21 1.091, C23 1.503
C30: H8 1.081, C13 1.393, C25 1.388
C32: C5 1.398, H19 1.081, C26 1.388

Double bond: C15=C23
Aromatic bonds: C1:C18, C1:C26, C4:C20, C4:C24, C5:C6, C5:C32, C6:C18, C13:C24, C13:C30, C20:C25, C25:C30, C26:C32

C23=C15 Z: C5 and C20 on the same side

SMILES: C/C(=C/c1ccccc1)c1ccc(C)cc1

Atoms in the order of the SMILES: C27, C23, C15, C20, C25, C30, C13, C24, C4, C5, C32, C26, C1, C7, C18, C6

---

{"atoms": ["C", "H", "O", "C", "C", "O", "C", "H", "H", "H", "C", "H", "C", "H", "C", "H", "H", "O", "C", "H", "H", "C"],
 "positions": [[0.187, -0.153, 3.62], [-0.213, -3.114, 0.159], [0.241, -0.54, 0.204], [-0.43, -1.252, 1.271], [0.524, -3.418, 2.104], [-1.401, 1.004, 0.251], [0.056, 2.514, -3.453], [-0.262, 3.44, -3.915], [0.773, -4.455, 1.938], [-1.503, -1.152, 1.107], [-0.094, -0.649, 2.559], [0.423, 0.294, 4.553], [0.478, 1.31, -1.225], [1.006, 0.579, -1.833], [-0.353, 2.212, -2.085], [0.968, 2.077, -3.841], [-0.982, 2.919, -1.559], [-0.995, 1.579, -3.193], [-0.017, -2.688, 1.134], [0.724, -2.997, 3.079], [1.228, 1.891, -0.682], [-0.358, 0.603, -0.19]]}

Bonds of each atom but hydrogen, with their lengths:
C1: C11 1.204, H12 1.061
O3: C4 1.448, C22 1.349
C4: O3 1.448, H10 1.090, C11 1.461, C19 1.500
C5: H9 1.079, C19 1.329, H20 1.081
O6: C22 1.201
C7: H8 1.083, C15 1.459, H16 1.083, O18 1.431
C11: C1 1.204, C4 1.461
C13: H14 1.088, C15 1.498, H21 1.093, C22 1.507
C15: C7 1.459, C13 1.498, H17 1.083, O18 1.428
O18: C7 1.431, C15 1.428
C19: H2 1.082, C4 1.500, C5 1.329
C22: O3 1.349, O6 1.201, C13 1.507

Double bonds: C5=C19, O6=C22
Triple bond: C1#C11

C4 [C@H]: H10, C19, O3 anticlockwise seen from C11

SMILES: C#C[C@H](C=C)OC(=O)C[C@H]1CO1

Atoms in the order of the SMILES: C1, C11, C4, C19, C5, O3, C22, O6, C13, C15, C7, O18

---

{"atoms": ["H", "O", "H", "H", "H", "H", "C", "H", "H", "C", "C", "C", "H", "C", "C", "C", "N", "O", "C", "H", "H", "C", "H", "S"],
 "positions": [[-2.55, -3.439, 2.269], [-0.443, -1.505, 2.393], [-3.396, -2.738, 0.858], [-2.368, 1.711, -0.595], [-0.169, -0.231, -2.369], [3.387, 2.82, -2.047], [1.204, 0.508, -0.9], [3.288, 1.123, 1.687], [1.419, 1.513, -2.792], [-2.766, -2.527, 1.719], [1.744, 0.409, 0.38], [1.803, 1.392, -1.788], [-2.682, 0.066, 0.944], [-1.844, -0.408, 0.442], [2.906, 2.127, -1.368], [-1.229, 0.183, -0.594], [3.436, 2.038, -0.148], [-1.638, 1.364, -1.115], [2.849, 1.187, 0.7], [-3.23, -1.797, 2.379], [0.16, -1.359, -1.049], [-0.002, -0.311, -1.295], [1.313, -0.25, 1.125], [-1.19, -1.874, 1.164]]}

Bonds of each atom but hydrogen, with their lengths:
O2: S24 1.485
C7: C11 1.393, C12 1.389, C22 1.510
C10: H1 1.087, H3 1.088, H20 1.088, S24 1.794
C11: C7 1.393, C19 1.389, H23 1.084
C12: C7 1.389, H9 1.082, C15 1.390
C14: H13 1.086, C16 1.342, S24 1.760
C15: H6 1.083, C12 1.390, N17 1.333
C16: C14 1.342, O18 1.354, C22 1.497
N17: C15 1.333, C19 1.337
O18: H4 0.961, C16 1.354
C19: H8 1.082, C11 1.389, N17 1.337
C22: H5 1.090, C7 1.510, C16 1.497, H21 1.089
S24: O2 1.485, C10 1.794, C14 1.760

Double bonds: O2=S24, C14=C16
Aromatic bonds: C7:C11, C7:C12, C11:C19, C12:C15, C15:N17, N17:C19

C14=C16 E: S24 and O18 on opposite sides

SMILES: C[S@](=O)/C=C(/O)Cc1ccncc1

Atoms in the order of the SMILES: C10, S24, O2, C14, C16, O18, C22, C7, C11, C19, N17, C15, C12